Conformers (calculated, gas phase, atoms numbered as in the SMILES, hydrogens last, machine-learned potential, ±0.1 kcal/mol)

C[S@@](=O)CC[C@H](Br)c1ccc(N)cc1

conformer: shape, ΔE (kcal/mol)
1: C1-S2-C4-C5 -178°; S2-C4-C5-C6 73°; C4-C5-C6-Br7 -178°; C5-C6-C8-C9 63°; C10-C11-N12-H25 26°, 0.00
2: C1-S2-C4-C5 -177°; S2-C4-C5-C6 73°; C4-C5-C6-Br7 -179°; C5-C6-C8-C9 62°; C10-C11-N12-H25 -28°, 0.26
3: C1-S2-C4-C5 -172°; S2-C4-C5-C6 -65°; C4-C5-C6-Br7 -63°; C5-C6-C8-C9 50°; C10-C11-N12-H25 -157°, 0.70
4: C1-S2-C4-C5 -177°; S2-C4-C5-C6 175°; C4-C5-C6-Br7 -177°; C5-C6-C8-C9 52°; C10-C11-N12-H25 157°, 1.06

CS[C@@H](Br)CCB(O)O

1: C1-S2-C3-Br4 65°; S2-C3-C5-C6 177°; C3-C5-C6-B7 -62°; C5-C6-B7-O8 170°; C6-B7-O8-H18 -3°, 0.00
2: C1-S2-C3-Br4 175°; S2-C3-C5-C6 -57°; C3-C5-C6-B7 172°; C5-C6-B7-O8 -18°; C6-B7-O8-H18 -179°, 2.68
3: C1-S2-C3-Br4 67°; S2-C3-C5-C6 66°; C3-C5-C6-B7 61°; C5-C6-B7-O8 30°; C6-B7-O8-H18 0°, 3.36
4: C1-S2-C3-Br4 -70°; S2-C3-C5-C6 59°; C3-C5-C6-B7 180°; C5-C6-B7-O8 -171°; C6-B7-O8-H18 -179°, 3.68

CS[C@@H](Br)CCOC(C)=O

1: C1-S2-C3-Br4 65°; S2-C3-C5-C6 174°; C3-C5-C6-O7 -58°; C5-C6-O7-C8 -179°; C6-O7-C8-C9 -179°, 0.00
2: C1-S2-C3-Br4 65°; S2-C3-C5-C6 172°; C3-C5-C6-O7 -57°; C5-C6-O7-C8 -83°; C6-O7-C8-C9 179°, 0.03
3: C1-S2-C3-Br4 -72°; S2-C3-C5-C6 56°; C3-C5-C6-O7 177°; C5-C6-O7-C8 81°; C6-O7-C8-C9 -180°, 0.29
4: C1-S2-C3-Br4 67°; S2-C3-C5-C6 68°; C3-C5-C6-O7 59°; C5-C6-O7-C8 82°; C6-O7-C8-C9 -180°, 0.57
5: C1-S2-C3-Br4 -69°; S2-C3-C5-C6 56°; C3-C5-C6-O7 60°; C5-C6-O7-C8 -180°; C6-O7-C8-C9 179°, 0.62

CS[C@@H](Br)CCc1ccc(C#N)cc1

1: C1-S2-C3-Br4 66°; S2-C3-C5-C6 175°; C3-C5-C6-C7 -57°; C5-C6-C7-C8 -72°, 0.00
2: C1-S2-C3-Br4 68°; S2-C3-C5-C6 64°; C3-C5-C6-C7 56°; C5-C6-C7-C8 -107°, 0.35
3: C1-S2-C3-Br4 -68°; S2-C3-C5-C6 170°; C3-C5-C6-C7 -57°; C5-C6-C7-C8 103°, 0.82
4: C1-S2-C3-Br4 -70°; S2-C3-C5-C6 58°; C3-C5-C6-C7 60°; C5-C6-C7-C8 74°, 0.86
5: C1-S2-C3-Br4 67°; S2-C3-C5-C6 -57°; C3-C5-C6-C7 -177°; C5-C6-C7-C8 90°, 0.96

CS[C@@H](Br)CCc1ccco1

1: C1-S2-C3-Br4 68°; S2-C3-C5-C6 64°; C3-C5-C6-C7 55°; C5-C6-C7-C8 -115°, 0.00
2: C1-S2-C3-Br4 -69°; S2-C3-C5-C6 170°; C3-C5-C6-C7 -57°; C5-C6-C7-C8 111°, 0.30
3: C1-S2-C3-Br4 -69°; S2-C3-C5-C6 57°; C3-C5-C6-C7 59°; C5-C6-C7-C8 -111°, 0.39
4: C1-S2-C3-Br4 66°; S2-C3-C5-C6 172°; C3-C5-C6-C7 -62°; C5-C6-C7-C8 -94°, 0.83
5: C1-S2-C3-Br4 -71°; S2-C3-C5-C6 59°; C3-C5-C6-C7 -177°; C5-C6-C7-C8 -112°, 1.29

CSCC[C@@H](Br)CC(C)=O

1: C1-S2-C3-C4 62°; S2-C3-C4-C5 56°; C3-C4-C5-Br6 65°; C4-C5-C7-C8 71°; C5-C7-C8-C9 -176°, 0.00
2: C1-S2-C3-C4 76°; S2-C3-C4-C5 -178°; C3-C4-C5-Br6 69°; C4-C5-C7-C8 72°; C5-C7-C8-C9 -172°, 1.55